Conformers (calculated, isolated molecules, atoms numbered as in the SMILES, hydrogens last, ±0.1 kcal/mol)

O=[N+]([O-])c1cccc(CNc2nc(Cl)no2)c1

conformer: shape, ΔE (kcal/mol)
- 1: O1-N2-C4-C5 180°; C7-C8-C9-N10 91°; C8-C9-N10-C11 -78°; C9-N10-C11-N12 -14°, 0.00
- 2: O1-N2-C4-C5 -179°; C7-C8-C9-N10 82°; C8-C9-N10-C11 -82°; C9-N10-C11-N12 -14°, 0.01
- 3: O1-N2-C4-C5 -177°; C7-C8-C9-N10 -92°; C8-C9-N10-C11 -80°; C9-N10-C11-N12 -15°, 0.68
- 4: O1-N2-C4-C5 -177°; C7-C8-C9-N10 -83°; C8-C9-N10-C11 -74°; C9-N10-C11-N12 -15°, 0.74
- 5: O1-N2-C4-C5 -180°; C7-C8-C9-N10 92°; C8-C9-N10-C11 -74°; C9-N10-C11-N12 162°, 1.15

OCc1ccccc1NCc1cnon1

- 1: H16-O1-C2-C3 58°; O1-C2-C3-C4 -123°; C7-C8-N9-C10 11°; C8-N9-C10-C11 -78°; N9-C10-C11-C12 -34°; hydrogen bond N9-H···O1 2.09 Å, 0.00
- 2: H16-O1-C2-C3 -59°; O1-C2-C3-C4 122°; C7-C8-N9-C10 -13°; C8-N9-C10-C11 -63°; N9-C10-C11-C12 -46°; hydrogen bond N9-H···O1 2.11 Å, 0.45
- 3: H16-O1-C2-C3 59°; O1-C2-C3-C4 -123°; C7-C8-N9-C10 11°; C8-N9-C10-C11 180°; N9-C10-C11-C12 54°; hydrogen bond N9-H···O1 2.09 Å, 0.84
- 4: H16-O1-C2-C3 -179°; O1-C2-C3-C4 122°; C7-C8-N9-C10 -19°; C8-N9-C10-C11 -60°; N9-C10-C11-C12 -24°; hydrogen bond N9-H···O1 2.06 Å, 1.22

O=CN1CSCC[C@H]1Br

- 1: O1-C2-N3-C4 7°, 0.00
- 2: O1-C2-N3-C4 -174°, 0.14
- 3: O1-C2-N3-C4 177°, 3.47
- 4: O1-C2-N3-C4 178°, 6.06
- 5: O1-C2-N3-C4 11°, 6.20